# Enthalpies of isomers of C3H8OSi (computed, gas phase, 298.15 K, ±0.2 kcal/mol)

isomer	ΔH relative to the lowest isomer listed (kcal/mol)
C/C(O)=C/[SiH3]	0.0
C=COC[SiH3]	20.7